**Isomers (calculated, gas phase, 298.15 K)**

C15H21NO (±0.3 kcal/mol)

isomer: ΔH relative to the lowest isomer listed (kcal/mol)
CO/C(CC1CCC1)=N\CCc1ccccc1: 6.4
CO/C(CC1CCC1)=N/CCc1ccccc1: 0.0

C12H20F3NO4 (±0.3 kcal/mol)

CO[C@H]1CC[C@]2(OC(F)(F)F)C[C@@H](C)CO[C@@]2(NO)C1: 9.5
CO[C@H]1CC[C@]2(OC(F)(F)F)C[C@H](C)CO[C@]2(NO)C1: 4.0
CO[C@H]1CC[C@]2(OC(F)(F)F)C[C@H](C)CO[C@@]2(NO)C1: 3.9
CO[C@H]1CC[C@]2(OC(F)(F)F)C[C@@H](C)CO[C@]2(NO)C1: 0.0

C13H14N4O2S (±0.9 kcal/mol)

NNc1cc(/C=N/O)cnc1[C@H](O)c1cccc(S)c1: 55.5
c1cc(N[C@]2(COc3ccnnc3)CCSO2)ccn1: 54.1
CNc1cc(/N=N/c2ccccc2)ccc1S(N)(=O)=O: 27.4
O=C(O)/C(=N/[C@H]1CCCNC1)c1cnnc2sccc12: 24.5
C[C@H](O)c1ccccc1NC(=O)Nc1cnncc1S: 5.7
CO[C@H]1CCCc2c(NC(=O)c3ncsn3)cncc21: 0.0

C17H22ClNS (±0.3 kcal/mol)

Cl[C@H]1CCCCC[C@H]1/N=C\c1cccc2c1CCSC2: 4.6
Cl[C@H]1CCCCC[C@@H]1/N=C\c1cccc2c1CCSC2: 3.5
Cl[C@H]1CCCCC[C@H]1/N=C/c1cccc2c1CCSC2: 1.6
Cl[C@H]1CCCCC[C@@H]1/N=C/c1cccc2c1CCSC2: 0.0

C12H8F3NO (±0.7 kcal/mol)

C#CCC(=O)/N=C/c1ccc(C(F)(F)F)cc1: 39.2
C#C[C@H]1NC(=O)[C@@H]1c1ccc(C(F)(F)F)cc1: 38.9
N#Cc1ccc(/C=C/C=C\OC(F)(F)F)cc1: 17.9
N#C/C=C\[C@H](C=O)c1ccc(C(F)(F)F)cc1: 16.3
N#Cc1ccc(/C=C/[C@H](C=O)C(F)(F)F)cc1: 14.9
O=c1ccn(-c2ccc(C(F)(F)F)cc2)cc1: 0.0

C10H10 (±0.5 kcal/mol)

C#CCCc1ccccc1: 8.0
C=Cc1ccc2c(c1)CC2: 4.6
CC=C=Cc1ccccc1: 2.7
C=C=Cc1ccc(C)cc1: 2.0
CC#Cc1ccc(C)cc1: 0.0

C9H14FN5O3S2 (±0.3 kcal/mol)

NS(=O)(=O)[C@H]1C[C@H](SCc2nnn[nH]2)[C@@H]2O[C@@H](F)C[C@H]21: 11.6
NS(=O)(=O)[C@H]1C[C@H](SCc2nnn[nH]2)[C@@H]2O[C@H](F)C[C@H]21: 10.6
NS(=O)(=O)[C@H]1C[C@H](SCc2nnn[nH]2)[C@H]2O[C@H](F)C[C@@H]21: 10.1
NS(=O)(=O)[C@H]1C[C@H](SCc2nnn[nH]2)[C@H]2O[C@H](F)C[C@H]21: 0.0

C6H6F3N3O3 (±0.7 kcal/mol)

O=C(CNO)c1noc(CC(F)(F)F)n1: 33.5
CC(=O)N[C@H](O)c1nonc1C(F)(F)F: 12.7
COC(=O)[C@H](Cc1nnno1)C(F)(F)F: 7.4
CC(=O)[C@H](N)c1nc(OC(F)(F)F)no1: 0.0